Calculated forces (eV/Å, ±0.009) and positions (Å), distorted molecules. Atoms in the order of the SMILES, hydrogens last

O=c1cc(-c2ccco2)oc2ccccc12

Energy above the relaxed shape: 0.367 eV

{"atoms": ["O", "C", "C", "C", "C", "C", "C", "C", "O", "O", "C", "C", "C", "C", "C", "C", "H", "H", "H", "H", "H", "H", "H", "H"],
 "forces": [[0.161, 0.194, -0.205], [-0.832, -0.193, 0.208], [1.111, 0.204, 0.572], [-1.665, -0.473, -0.651], [-1.163, -0.391, -0.385], [-1.458, 2.93, -2.05], [-1.278, -0.233, -0.338], [2.357, -0.751, 1.301], [0.275, -0.492, 0.542], [0.877, 0.78, -0.101], [-1.427, -1.571, 0.59], [-1.627, 0.576, -1.176], [-0.526, -0.724, 0.185], [-0.077, 0.973, -0.503], [-0.682, -1.224, 0.415], [2.243, 1.351, -0.275], [0.269, -0.281, 0.106], [1.868, -1.307, 1.461], [-0.109, -0.134, -0.024], [-0.362, 0.461, -0.416], [1.53, 0.538, 0.37], [0.104, 0.041, 0.053], [-0.189, -0.346, 0.07], [0.603, 0.072, 0.251]],
 "positions": [[-3.169, -1.066, -0.689], [-2.013, -0.737, -0.439], [-1.426, 0.519, -0.881], [-0.14, 0.84, -0.496], [0.55, 2.051, -0.867], [1.797, 2.479, -0.61], [1.877, 3.779, -1.269], [0.636, 3.986, -1.874], [-0.17, 2.932, -1.647], [0.626, 0.024, 0.253], [0.169, -1.159, 0.683], [1.035, -1.952, 1.467], [0.598, -3.171, 1.909], [-0.695, -3.636, 1.623], [-1.556, -2.836, 0.861], [-1.164, -1.601, 0.401], [-2.028, 1.228, -1.448], [2.518, 2.015, -0.073], [2.709, 4.467, -1.277], [0.253, 4.791, -2.439], [1.999, -1.607, 1.645], [1.254, -3.804, 2.487], [-1.003, -4.592, 1.988], [-2.576, -3.153, 0.592]]}

C#C[C@H](C=O)/C=C\NC(C)=O

Energy above the relaxed shape: 3.610 eV

{"atoms": ["C", "C", "C", "C", "O", "C", "C", "N", "C", "C", "O", "H", "H", "H", "H", "H", "H", "H", "H", "H"],
 "forces": [[3.272, 2.6, -7.575], [0.325, -1.182, 0.451], [1.444, 1.744, 3.085], [-2.991, 1.481, 1.124], [1.061, -0.924, 0.059], [-4.07, -3.82, 5.97], [5.091, -8.575, -2.414], [2.643, 5.247, -3.99], [-1.322, -6.674, 2.931], [-5.828, -0.181, 0.179], [-0.086, 2.71, -0.434], [-2.004, -1.365, 4.183], [-1.261, -0.945, -0.587], [0.053, -0.384, -1.06], [0.563, 1.999, -1.059], [-1.554, 2.264, 1.528], [-1.738, 2.779, -0.235], [-0.902, -0.56, -0.833], [8.344, 3.303, -2.387], [-1.036, 0.484, 1.061]],
 "positions": [[-2.126, -0.827, 3.853], [-1.674, -0.449, 2.753], [-0.938, -0.141, 1.372], [-1.928, 0.146, 0.324], [-1.99, 1.069, -0.471], [-0.023, -1.184, 0.798], [0.758, -0.954, -0.163], [0.877, 0.051, -0.897], [1.924, 0.29, -1.869], [1.784, 1.512, -2.519], [2.633, -0.708, -2.065], [-2.531, -1.121, 4.684], [-0.252, 0.758, 1.622], [-2.843, -0.424, 0.594], [-0.149, -2.238, 1.27], [1.427, -1.881, -0.615], [0.15, 0.662, -0.789], [1.273, 1.444, -3.444], [2.583, 1.898, -2.77], [1.324, 2.286, -1.975]]}

CC(=O)[C@H](CC=O)C[N+](=O)[O-]

Energy above the relaxed shape: 0.970 eV

{"atoms": ["C", "C", "O", "C", "C", "C", "O", "C", "N", "O", "O", "H", "H", "H", "H", "H", "H", "H", "H", "H"],
 "forces": [[-0.019, 0.065, -0.034], [0.678, -0.112, -0.758], [-0.028, -0.043, -0.03], [1.242, 0.551, -1.713], [-2.305, -4.998, 5.245], [0.062, 1.272, -0.995], [-0.807, -0.161, -0.704], [-0.177, 0.119, 0.241], [-0.022, 0.003, 0.106], [0.01, -0.001, -0.047], [-0.002, 0.003, -0.026], [-0.002, 0.009, -0.026], [0.0, 0.001, -0.007], [-0.003, 0.01, 0.018], [-0.147, 0.082, 0.119], [0.735, 1.215, 0.475], [0.682, 2.278, -1.928], [0.15, -0.295, 0.122], [-0.054, 0.019, -0.043], [0.005, -0.017, -0.012]],
 "positions": [[0.58, 0.739, -2.333], [0.493, 0.99, -0.858], [0.813, 2.036, -0.341], [0.011, -0.17, 0.016], [-0.924, 0.483, 0.914], [-2.226, 0.873, 0.412], [-2.37, 0.965, -0.783], [1.255, -0.765, 0.668], [0.866, -1.95, 1.49], [0.924, -1.841, 2.705], [0.482, -2.938, 0.884], [1.065, 1.573, -2.829], [-0.433, 0.611, -2.715], [1.122, -0.188, -2.529], [-0.449, -0.93, -0.615], [-0.539, 1.12, 1.657], [-1.277, -0.466, 1.75], [-3.021, 1.203, 1.1], [1.957, -1.134, -0.075], [1.731, -0.058, 1.34]]}

O=CCC(=O)/N=C/[N+](=O)[O-]

Energy above the relaxed shape: 0.675 eV

{"atoms": ["O", "C", "C", "C", "O", "N", "C", "N", "O", "O", "H", "H", "H", "H"],
 "forces": [[2.317, -1.153, 3.493], [-4.03, 7.828, -6.66], [0.188, -1.704, 0.504], [-0.203, -0.442, -0.263], [0.093, -0.021, 0.053], [0.012, 0.017, 0.023], [-0.01, -0.015, 0.033], [-0.045, -0.009, 0.026], [-0.003, -0.002, -0.018], [0.057, 0.017, -0.006], [1.524, -4.85, 2.698], [0.059, 0.158, 0.047], [0.038, 0.177, 0.067], [0.004, -0.002, 0.003]],
 "positions": [[-0.974, -1.776, 0.218], [-0.251, -1.795, 1.273], [0.182, -0.373, 1.78], [-0.307, 0.791, 0.956], [-1.168, 1.553, 1.301], [0.412, 0.964, -0.253], [-0.142, 0.669, -1.331], [0.605, 0.9, -2.596], [-0.051, 0.682, -3.607], [1.757, 1.271, -2.54], [0.029, -2.585, 1.76], [-0.2, -0.275, 2.796], [1.273, -0.385, 1.824], [-1.125, 0.251, -1.515]]}

O=CN(C[SiH3])Cc1ccc(F)cc1

Energy above the relaxed shape: 0.397 eV

{"atoms": ["O", "C", "N", "C", "Si", "C", "C", "C", "C", "C", "F", "C", "C", "H", "H", "H", "H", "H", "H", "H", "H", "H", "H", "H", "H"],
 "forces": [[0.29, 0.093, 0.164], [-1.392, 0.279, -0.93], [0.121, -1.471, 0.345], [0.499, 0.511, -1.47], [-0.366, 0.685, -0.051], [0.493, 1.071, 0.532], [3.26, 1.157, -1.143], [-1.555, -0.522, 2.604], [0.443, 0.435, -0.599], [1.791, 0.39, 0.693], [-0.972, -0.291, 0.094], [-2.99, -1.16, -1.783], [-0.457, -0.097, -1.015], [0.55, -0.435, 0.365], [0.19, 0.217, 0.832], [-0.368, -0.497, 0.316], [-0.015, 0.038, 0.135], [-0.13, -0.1, -0.019], [0.168, -0.495, 0.222], [-0.039, -0.178, -0.204], [-0.582, 0.041, -0.24], [-0.07, 0.014, -0.317], [-0.03, -0.054, -0.018], [1.183, 0.472, 1.12], [-0.024, -0.105, 0.366]],
 "positions": [[2.674, 2.618, 0.574], [2.601, 1.425, 0.358], [1.659, 0.881, -0.475], [0.683, 1.727, -1.124], [-0.824, 2.171, -0.114], [1.501, -0.599, -0.628], [0.165, -1.128, -0.095], [-0.058, -1.009, 1.23], [-1.277, -1.476, 1.78], [-2.223, -1.998, 0.897], [-3.362, -2.436, 1.383], [-1.913, -2.122, -0.437], [-0.725, -1.687, -0.949], [3.249, 0.677, 0.779], [0.394, 1.266, -2.107], [1.206, 2.67, -1.407], [-0.412, 2.347, 1.283], [-1.86, 1.134, -0.192], [-1.377, 3.463, -0.667], [1.605, -0.819, -1.685], [2.372, -1.035, -0.098], [0.677, -0.594, 1.917], [-1.489, -1.392, 2.835], [-2.715, -2.526, -1.139], [-0.532, -1.727, -2.022]]}

C[C@H](Br)CC(F)F

Energy above the relaxed shape: 1.372 eV

{"atoms": ["C", "C", "Br", "C", "C", "F", "F", "H", "H", "H", "H", "H", "H", "H"],
 "forces": [[1.351, -2.064, 4.592], [1.991, -2.104, -0.04], [-0.051, -0.175, -0.111], [1.121, 1.714, -2.967], [1.231, -0.215, -2.635], [-0.001, -0.557, -0.204], [-0.629, 1.122, -0.458], [-0.277, 2.173, -0.443], [1.23, 0.244, -2.036], [-2.238, -0.127, -0.891], [-0.142, 1.634, -0.399], [0.586, 1.705, -0.202], [-2.673, -2.32, 3.684], [-1.5, -1.033, 2.112]],
 "positions": [[1.276, 0.065, 1.345], [0.647, -0.217, 0.053], [1.793, 0.62, -1.316], [-0.714, 0.27, -0.065], [-1.338, -0.097, -1.339], [-2.599, 0.391, -1.373], [-1.339, -1.498, -1.37], [1.213, 1.012, 1.784], [0.673, -0.461, 2.239], [2.411, -0.174, 1.526], [0.712, -1.349, -0.076], [-0.819, 1.311, 0.04], [-1.339, -0.007, 0.642], [-0.742, 0.292, -2.304]]}

C=C/C=C\N[C@H](C=C)[C@H]1CO1

Energy above the relaxed shape: 0.328 eV

{"atoms": ["C", "C", "C", "C", "N", "C", "C", "C", "C", "C", "O", "H", "H", "H", "H", "H", "H", "H", "H", "H", "H", "H", "H", "H"],
 "forces": [[-1.513, 0.147, 0.844], [1.585, -1.147, 1.073], [-0.414, -0.106, 0.991], [0.218, 0.09, -0.3], [0.425, -0.358, -0.85], [1.052, 1.155, 0.048], [-1.059, -0.538, 0.386], [2.581, -0.092, -0.73], [0.462, -1.236, -1.89], [0.75, 3.203, 0.614], [-0.721, -1.73, 0.976], [0.696, 0.249, -1.044], [0.019, -0.041, 0.023], [-0.584, 0.64, -0.99], [-0.336, 0.305, -0.657], [0.176, -0.169, 0.328], [-0.215, -0.051, 0.205], [-0.444, -0.416, 0.469], [-0.45, 0.23, 0.044], [-0.231, -0.33, -0.035], [-1.238, 0.658, 0.493], [-0.711, 0.633, 0.426], [0.371, -0.622, -0.191], [-0.421, -0.474, -0.233]],
 "positions": [[-3.896, 1.059, 0.727], [-2.608, 0.863, 0.49], [-1.901, 1.131, -0.752], [-0.599, 0.907, -0.955], [0.32, 0.446, -0.026], [1.483, -0.263, -0.54], [1.276, -1.639, -1.101], [0.073, -2.259, -1.1], [2.537, -0.313, 0.579], [2.613, 0.655, 1.63], [2.028, -0.567, 1.864], [-4.389, 0.798, 1.697], [-4.537, 1.512, -0.023], [-2.021, 0.376, 1.326], [-2.472, 1.557, -1.538], [-0.2, 1.162, -1.937], [-0.048, -0.004, 0.791], [1.95, 0.38, -1.333], [2.181, -2.163, -1.438], [0.025, -3.252, -1.5], [-0.799, -1.785, -0.785], [3.433, -0.919, 0.295], [1.923, 1.52, 1.642], [3.569, 0.889, 2.13]]}

CC(=O)NC[SiH2][Si](C)(C)C

Energy above the relaxed shape: 3.892 eV

{"atoms": ["C", "C", "O", "N", "C", "Si", "Si", "C", "C", "C", "H", "H", "H", "H", "H", "H", "H", "H", "H", "H", "H", "H", "H", "H", "H", "H", "H"],
 "forces": [[0.284, 0.598, 2.592], [-6.08, 1.871, 0.887], [3.695, 0.87, -1.029], [-0.932, -9.309, 1.852], [0.66, 4.914, 1.888], [-2.133, -1.57, 1.749], [5.508, 3.085, 0.155], [2.932, -3.511, -5.475], [1.001, -0.921, 3.242], [-4.349, 5.646, 1.018], [1.732, 0.117, -0.475], [-0.404, 0.769, -0.761], [0.017, -1.196, -1.544], [3.593, 1.935, -0.436], [-1.057, -1.218, -1.997], [-0.474, 0.633, -0.92], [0.44, -0.251, -0.394], [-0.362, 1.089, -0.657], [-3.317, -1.147, 2.812], [0.304, -0.131, 2.247], [-1.343, 0.804, -0.051], [0.206, 0.786, -1.013], [-2.299, 0.734, -0.839], [0.745, -0.747, -1.44], [0.78, -2.477, -0.075], [1.019, -0.698, -1.317], [-0.167, -0.677, -0.02]],
 "positions": [[3.196, -2.02, 0.244], [2.224, -1.008, -0.161], [0.967, -1.318, -0.055], [2.556, 0.366, -0.429], [1.609, 1.23, -0.858], [-0.009, 0.707, -1.565], [-1.792, 0.146, 0.128], [-2.363, -1.461, 0.115], [-0.948, 0.53, 1.763], [-3.026, 1.34, -0.115], [4.157, -1.6, 0.273], [3.048, -2.349, 1.308], [3.109, -2.935, -0.241], [3.496, 0.321, -0.352], [1.555, 2.002, 0.074], [2.173, 1.843, -1.543], [0.017, -0.353, -2.563], [-0.363, 1.9, -2.257], [-3.071, -1.671, 0.77], [-2.714, -1.603, -1.007], [-1.455, -2.151, 0.225], [-0.643, 1.532, 2.041], [0.043, -0.065, 2.055], [-1.658, 0.455, 2.684], [-2.852, 2.523, -0.026], [-3.861, 1.355, 0.699], [-3.527, 1.386, -1.084]]}